Bond dissociation enthalpies, calculated (gas phase, 298.15 K, some bonds left out, from a machine-learned potential, ±3 kJ/mol)

CNS(=O)(=O)c1cccc(O)c1:

| bond | radicals formed | bond dissociation enthalpy (kJ/mol) |
| --- | --- | --- |
| C-N | [CH3] + [NH]S(=O)(=O)c1cccc(O)c1 | 381 |
| N-S | C[NH] + O=[S](=O)c1cccc(O)c1 | 311 |
| C-S | CN[S](=O)=O + Oc1c[c]ccc1 | 356 |
| C-O | CNS(=O)(=O)c1c[c]ccc1 + [OH] | 469 |
| C-H | [CH2]NS(=O)(=O)c1cccc(O)c1 + [H] | 402 |
| N-H | C[N]S(=O)(=O)c1cccc(O)c1 + [H] | 422 |
| C-H | CNS(=O)(=O)c1[c]ccc(O)c1 + [H] | 482 |
| C-H | CNS(=O)(=O)c1c[c]cc(O)c1 + [H] | 473 |
| C-H | CNS(=O)(=O)c1cc[c]c(O)c1 + [H] | 477 |
| O-H | CNS(=O)(=O)c1cccc([O])c1 + [H] | 375 |
| C-H | CNS(=O)(=O)c1[c]c(O)ccc1 + [H] | 481 |

CNS(=O)(=O)c1cccc(S(C)(=O)=O)c1:

| bond | radicals formed | bond dissociation enthalpy (kJ/mol) |
| --- | --- | --- |
| C-N | [CH3] + CS(=O)(=O)c1cccc(S([NH])(=O)=O)c1 | 375 |
| N-S | C[NH] + CS(=O)(=O)c1cccc([S](=O)=O)c1 | 317 |
| C-S | CN[S](=O)=O + CS(=O)(=O)c1c[c]ccc1 | 354 |
| C-S | CNS(=O)(=O)c1c[c]ccc1 + C[S](=O)=O | 345 |
| C-S | CNS(=O)(=O)c1cccc([S](=O)=O)c1 + [CH3] | 304 |
| C-H | [CH2]NS(=O)(=O)c1cccc(S(C)(=O)=O)c1 + [H] | 402 |
| N-H | C[N]S(=O)(=O)c1cccc(S(C)(=O)=O)c1 + [H] | 426 |
| C-H | CNS(=O)(=O)c1[c]ccc(S(C)(=O)=O)c1 + [H] | 481 |
| C-H | CNS(=O)(=O)c1c[c]cc(S(C)(=O)=O)c1 + [H] | 475 |
| C-H | CNS(=O)(=O)c1cc[c]c(S(C)(=O)=O)c1 + [H] | 482 |
| C-H | [CH2]S(=O)(=O)c1cccc(S(=O)(=O)NC)c1 + [H] | 437 |
| C-H | CNS(=O)(=O)c1[c]c(S(C)(=O)=O)ccc1 + [H] | 482 |

CNS(=O)(=O)c1ccccc1:

| bond | radicals formed | bond dissociation enthalpy (kJ/mol) |
| --- | --- | --- |
| C-N | [CH3] + [NH]S(=O)(=O)c1ccccc1 | 370 |
| N-S | C[NH] + O=[S](=O)c1ccccc1 | 311 |
| C-S | CN[S](=O)=O + [c]1ccccc1 | 355 |
| C-H | [CH2]NS(=O)(=O)c1ccccc1 + [H] | 401 |
| N-H | C[N]S(=O)(=O)c1ccccc1 + [H] | 422 |
| C-H | CNS(=O)(=O)c1[c]cccc1 + [H] | 478 |
| C-H | CNS(=O)(=O)c1c[c]ccc1 + [H] | 473 |
| C-H | CNS(=O)(=O)c1cc[c]cc1 + [H] | 473 |

COC(=O)CNS(=O)(=O)c1cccc(Br)c1:

| bond | radicals formed | bond dissociation enthalpy (kJ/mol) |
| --- | --- | --- |
| C-O | [CH3] + [O]C(=O)CNS(=O)(=O)c1cccc(Br)c1 | 382 |
| C-O | C[O] + O=[C]CNS(=O)(=O)c1cccc(Br)c1 | 430 |
| C-C | CO[C]=O + [CH2]NS(=O)(=O)c1cccc(Br)c1 | 377 |
| C-N | [CH2]C(=O)OC + [NH]S(=O)(=O)c1cccc(Br)c1 | 365 |
| N-S | COC(=O)C[NH] + O=[S](=O)c1cccc(Br)c1 | 318 |
| C-S | COC(=O)CN[S](=O)=O + Brc1c[c]ccc1 | 359 |
| C-Br | COC(=O)CNS(=O)(=O)c1c[c]ccc1 + [Br] | 344 |
| C-H | [CH2]OC(=O)CNS(=O)(=O)c1cccc(Br)c1 + [H] | 420 |
| C-H | COC(=O)[CH]NS(=O)(=O)c1cccc(Br)c1 + [H] | 365 |
| N-H | COC(=O)C[N]S(=O)(=O)c1cccc(Br)c1 + [H] | 444 |
| C-H | COC(=O)CNS(=O)(=O)c1[c]ccc(Br)c1 + [H] | 483 |
| C-H | COC(=O)CNS(=O)(=O)c1c[c]cc(Br)c1 + [H] | 474 |
| C-H | COC(=O)CNS(=O)(=O)c1cc[c]c(Br)c1 + [H] | 478 |
| C-H | COC(=O)CNS(=O)(=O)c1[c]c(Br)ccc1 + [H] | 483 |

COC(=O)CNS(=O)(=O)c1cccc(C#N)c1:

| bond | radicals formed | bond dissociation enthalpy (kJ/mol) |
| --- | --- | --- |
| C-O | C[O] + N#Cc1cccc(S(=O)(=O)NC[C]=O)c1 | 430 |
| C-C | CO[C]=O + [CH2]NS(=O)(=O)c1cccc(C#N)c1 | 377 |
| C-N | [CH2]C(=O)OC + N#Cc1cccc(S([NH])(=O)=O)c1 | 365 |
| N-S | COC(=O)C[NH] + N#Cc1cccc([S](=O)=O)c1 | 320 |
| C-S | COC(=O)CN[S](=O)=O + N#Cc1c[c]ccc1 | 358 |
| C-C | COC(=O)CNS(=O)(=O)c1c[c]ccc1 + [C]#N | 556 |
| C-H | [CH2]OC(=O)CNS(=O)(=O)c1cccc(C#N)c1 + [H] | 420 |
| C-H | COC(=O)[CH]NS(=O)(=O)c1cccc(C#N)c1 + [H] | 366 |
| N-H | COC(=O)C[N]S(=O)(=O)c1cccc(C#N)c1 + [H] | 446 |
| C-H | COC(=O)CNS(=O)(=O)c1[c]ccc(C#N)c1 + [H] | 482 |
| C-H | COC(=O)CNS(=O)(=O)c1c[c]cc(C#N)c1 + [H] | 477 |
| C-H | COC(=O)CNS(=O)(=O)c1cc[c]c(C#N)c1 + [H] | 481 |
| C-H | COC(=O)CNS(=O)(=O)c1[c]c(C#N)ccc1 + [H] | 485 |

COC(=O)CNS(=O)(=O)c1cccc(C(N)=O)c1:

| bond | radicals formed | bond dissociation enthalpy (kJ/mol) |
| --- | --- | --- |
| C-O | [CH3] + NC(=O)c1cccc(S(=O)(=O)NCC([O])=O)c1 | 385 |
| C-O | C[O] + NC(=O)c1cccc(S(=O)(=O)NC[C]=O)c1 | 433 |
| C-C | CO[C]=O + [CH2]NS(=O)(=O)c1cccc(C(N)=O)c1 | 379 |
| C-N | [CH2]C(=O)OC + [NH]S(=O)(=O)c1cccc(C(N)=O)c1 | 367 |
| N-S | COC(=O)C[NH] + NC(=O)c1cccc([S](=O)=O)c1 | 319 |
| C-S | COC(=O)CN[S](=O)=O + NC(=O)c1c[c]ccc1 | 365 |
| C-C | COC(=O)CNS(=O)(=O)c1c[c]ccc1 + N[C]=O | 427 |
| C-N | COC(=O)CNS(=O)(=O)c1cccc([C]=O)c1 + [NH2] | 419 |
| C-H | [CH2]OC(=O)CNS(=O)(=O)c1cccc(C(N)=O)c1 + [H] | 421 |
| C-H | COC(=O)[CH]NS(=O)(=O)c1cccc(C(N)=O)c1 + [H] | 368 |
| N-H | COC(=O)C[N]S(=O)(=O)c1cccc(C(N)=O)c1 + [H] | 443 |
| C-H | COC(=O)CNS(=O)(=O)c1[c]ccc(C(N)=O)c1 + [H] | 481 |
| C-H | COC(=O)CNS(=O)(=O)c1c[c]cc(C(N)=O)c1 + [H] | 475 |
| C-H | COC(=O)CNS(=O)(=O)c1cc[c]c(C(N)=O)c1 + [H] | 476 |
| N-H | COC(=O)CNS(=O)(=O)c1cccc(C([NH])=O)c1 + [H] | 468 |
| C-H | COC(=O)CNS(=O)(=O)c1[c]c(C(N)=O)ccc1 + [H] | 472 |

COC(=O)CNS(=O)(=O)c1cccc(C)c1:

| bond | radicals formed | bond dissociation enthalpy (kJ/mol) |
| --- | --- | --- |
| C-O | [CH3] + Cc1cccc(S(=O)(=O)NCC([O])=O)c1 | 378 |
| C-O | C[O] + Cc1cccc(S(=O)(=O)NC[C]=O)c1 | 427 |
| C-C | CO[C]=O + [CH2]NS(=O)(=O)c1cccc(C)c1 | 375 |
| C-N | [CH2]C(=O)OC + Cc1cccc(S([NH])(=O)=O)c1 | 361 |
| N-S | COC(=O)C[NH] + Cc1cccc([S](=O)=O)c1 | 313 |
| C-S | COC(=O)CN[S](=O)=O + Cc1c[c]ccc1 | 362 |
| C-C | COC(=O)CNS(=O)(=O)c1c[c]ccc1 + [CH3] | 436 |
| C-H | [CH2]OC(=O)CNS(=O)(=O)c1cccc(C)c1 + [H] | 419 |
| C-H | COC(=O)[CH]NS(=O)(=O)c1cccc(C)c1 + [H] | 362 |
| N-H | COC(=O)C[N]S(=O)(=O)c1cccc(C)c1 + [H] | 441 |
| C-H | COC(=O)CNS(=O)(=O)c1[c]ccc(C)c1 + [H] | 480 |
| C-H | COC(=O)CNS(=O)(=O)c1c[c]cc(C)c1 + [H] | 473 |
| C-H | COC(=O)CNS(=O)(=O)c1cc[c]c(C)c1 + [H] | 472 |
| C-H | [CH2]c1cccc(S(=O)(=O)NCC(=O)OC)c1 + [H] | 378 |
| C-H | COC(=O)CNS(=O)(=O)c1[c]c(C)ccc1 + [H] | 477 |

COC(=O)CNS(=O)(=O)c1cccc(C2CC2)c1:

| bond | radicals formed | bond dissociation enthalpy (kJ/mol) |
| --- | --- | --- |
| C-O | [CH3] + [O]C(=O)CNS(=O)(=O)c1cccc(C2CC2)c1 | 374 |
| C-O | C[O] + O=[C]CNS(=O)(=O)c1cccc(C2CC2)c1 | 423 |
| C-C | CO[C]=O + [CH2]NS(=O)(=O)c1cccc(C2CC2)c1 | 367 |
| C-N | [CH2]C(=O)OC + [NH]S(=O)(=O)c1cccc(C2CC2)c1 | 353 |
| N-S | COC(=O)C[NH] + O=[S](=O)c1cccc(C2CC2)c1 | 306 |
| C-S | COC(=O)CN[S](=O)=O + [c]1cccc(C2CC2)c1 | 355 |
| C-C | COC(=O)CNS(=O)(=O)c1c[c]ccc1 + [CH]1CC1 | 468 |
| C-H | [CH2]OC(=O)CNS(=O)(=O)c1cccc(C2CC2)c1 + [H] | 419 |
| C-H | COC(=O)[CH]NS(=O)(=O)c1cccc(C2CC2)c1 + [H] | 353 |
| N-H | COC(=O)C[N]S(=O)(=O)c1cccc(C2CC2)c1 + [H] | 440 |
| C-H | COC(=O)CNS(=O)(=O)c1[c]ccc(C2CC2)c1 + [H] | 472 |
| C-H | COC(=O)CNS(=O)(=O)c1c[c]cc(C2CC2)c1 + [H] | 473 |
| C-H | COC(=O)CNS(=O)(=O)c1cc[c]c(C2CC2)c1 + [H] | 469 |
| C-H | COC(=O)CNS(=O)(=O)c1cccc([C]2CC2)c1 + [H] | 403 |
| C-H | COC(=O)CNS(=O)(=O)c1cccc(C2[CH]C2)c1 + [H] | 453 |
| C-H | COC(=O)CNS(=O)(=O)c1[c]c(C2CC2)ccc1 + [H] | 475 |